**Heats of reaction (computed, isolated molecules, 298.15 K, from a machine-learned potential, ±0.4 kcal/mol)**

reaction: type | heat of reaction (kcal/mol) | Gibbs energy of reaction (kcal/mol)
C=CCP + Cl ⇌ PCCCCl: addition of hydrogen chloride to the C=C bond | -14.4 | -3.9
C=CCP + C ⇌ C=CC + CP: exchange of groups with methane | 2.3 | 0.5
C=CCP + O ⇌ OCCCP: addition of water to the C=C bond | -8.0 | 2.9
C=CCP + BrBr ⇌ PCC(Br)CBr: addition of bromine to the C=C bond | -28.8 | -17.3